Computed bond dissociation enthalpies (gas phase, 298.15 K, from a machine-learned potential, ±2 kJ/mol)

**C=Cc1coc([N+](=O)[O-])n1**

bond: radicals formed | bond dissociation enthalpy (kJ/mol)
- C-N: C=Cc1co[c]n1 + O=[N+][O-] | 285.8
- C-H: C=[C]c1coc([N+](=O)[O-])n1 + hydrogen atom, [H] | 464.1
- C-H: [CH]=Cc1coc([N+](=O)[O-])n1 + hydrogen atom, [H] | 473.4
- C-H: C=Cc1[c]oc([N+](=O)[O-])n1 + hydrogen atom, [H] | 510.9
- C-C: vinyl radical, [CH]=C + O=[N+]([O-])c1n[c]co1 | 525.0

**C=Cc1cocn1**

- C-H: C=[C]c1cocn1 + hydrogen atom, [H] | 449.4
- C-H: [CH]=Cc1cocn1 + hydrogen atom, [H] | 472.1
- C-H: C=Cc1co[c]n1 + hydrogen atom, [H] | 496.8
- C-H: C=Cc1[c]ocn1 + hydrogen atom, [H] | 508.0
- C-C: vinyl radical, [CH]=C + [c]1cocn1 | 520.2

**C=Cc1nc(C(=O)O)co1**

- C-H: C=[C]c1nc(C(=O)O)co1 + hydrogen atom, [H] | 453.0
- C-O: C=Cc1nc([C]=O)co1 + hydroxyl radical, [OH] | 462.8
- O-H: C=Cc1nc(C([O])=O)co1 + hydrogen atom, [H] | 465.3
- C-C: C=Cc1n[c]co1 + O=[C]O | 467.7
- C-H: [CH]=Cc1nc(C(=O)O)co1 + hydrogen atom, [H] | 472.6
- C-H: C=Cc1nc(C(=O)O)[c]o1 + hydrogen atom, [H] | 515.1
- C-C: vinyl radical, [CH]=C + O=C(O)c1co[c]n1 | 531.4

**C=Cc1nc(C(=O)OC)co1**

- C-O: C=Cc1nc(C([O])=O)co1 + methyl radical, [CH3] | 371.0
- C-H: [CH2]OC(=O)c1coc(C=C)n1 + hydrogen atom, [H] | 415.2
- C-O: C=Cc1nc([C]=O)co1 + methoxy radical, C[O] | 422.5
- C-H: C=[C]c1nc(C(=O)OC)co1 + hydrogen atom, [H] | 454.1
- C-C: C=Cc1n[c]co1 + CO[C]=O | 468.8
- C-H: [CH]=Cc1nc(C(=O)OC)co1 + hydrogen atom, [H] | 472.0
- C-H: C=Cc1nc(C(=O)OC)[c]o1 + hydrogen atom, [H] | 511.7
- C-C: vinyl radical, [CH]=C + COC(=O)c1co[c]n1 | 527.9

**C=Cc1nc(C(C)C)co1**

- C-C: C=Cc1nc([CH]C)co1 + methyl radical, [CH3] | 326.1
- C-H: C=Cc1nc([C](C)C)co1 + hydrogen atom, [H] | 361.5
- C-H: [CH2]C(C)c1coc(C=C)n1 + hydrogen atom, [H] | 429.2
- C-H: C=[C]c1nc(C(C)C)co1 + hydrogen atom, [H] | 450.8
- C-C: C=Cc1n[c]co1 + isopropyl radical, C[CH]C | 458.2
- C-H: [CH]=Cc1nc(C(C)C)co1 + hydrogen atom, [H] | 472.2
- C-H: C=Cc1nc(C(C)C)[c]o1 + hydrogen atom, [H] | 507.0
- C-C: vinyl radical, [CH]=C + CC(C)c1co[c]n1 | 522.8

**C=Cc1nc(C(F)(F)F)co1**

- C-H: C=[C]c1nc(C(F)(F)F)co1 + hydrogen atom, [H] | 454.9
- C-H: [CH]=Cc1nc(C(F)(F)F)co1 + hydrogen atom, [H] | 472.2
- C-C: C=Cc1n[c]co1 + F[C](F)F | 481.8
- C-H: C=Cc1nc(C(F)(F)F)[c]o1 + hydrogen atom, [H] | 513.2
- C-F: C=Cc1nc([C](F)F)co1 + fluorine atom, [F] | 530.1
- C-C: vinyl radical, [CH]=C + FC(F)(F)c1co[c]n1 | 531.2